Bond lengths and angles (computed, isolated molecules, atoms numbered as in the SMILES, hydrogens last)

CC(C)(C)O (tert-butanol):

bond: length (Å)
- C1-C2: 1.522
- C2-C3: 1.517
- C2-C4: 1.522
- C2-O5: 1.431
- C1-H6: 1.089
- C1-H7: 1.090
- C1-H8: 1.091
- C3-H9: 1.089
- C3-H10: 1.089
- C3-H11: 1.089
- C4-H12: 1.090
- C4-H13: 1.089
- C4-H14: 1.092
- O5-H15: 0.960

angle: value (degrees)
- C1-C2-C3: 110.8
- C1-C2-C4: 110.8
- C1-C2-O5: 109.6
- C3-C2-C4: 110.8
- C3-C2-O5: 105.0
- C4-C2-O5: 109.7

CC(C)(C)S:

bond: length (Å)
- C1-C2: 1.523
- C2-C3: 1.525
- C2-C4: 1.523
- C2-S5: 1.833
- C1-H6: 1.088
- C1-H7: 1.092
- C1-H8: 1.090
- C3-H9: 1.090
- C3-H10: 1.091
- C3-H11: 1.090
- C4-H12: 1.089
- C4-H13: 1.092
- C4-H14: 1.090
- S5-H15: 1.339

angle: value (degrees)
- C1-C2-C3: 110.2
- C1-C2-C4: 110.5
- C1-C2-S5: 110.2
- C3-C2-C4: 110.2
- C3-C2-S5: 105.3
- C4-C2-S5: 110.2

CC(C)(C=O)CC=O:

bond: length (Å)
- C1-C2: 1.532
- C2-C3: 1.532
- C2-C4: 1.514
- C4=O5: 1.206
- C2-C6: 1.523
- C6-C7: 1.502
- C7=O8: 1.208
- C1-H9: 1.091
- C1-H10: 1.091
- C1-H11: 1.087
- C3-H12: 1.091
- C3-H13: 1.091
- C3-H14: 1.087
- C4-H15: 1.108
- C6-H16: 1.095
- C6-H17: 1.095
- C7-H18: 1.105

angle: value (degrees)
- C1-C2-C3: 109.9
- C1-C2-C4: 106.7
- C1-C2-C6: 112.2
- C3-C2-C4: 106.7
- C3-C2-C6: 112.2
- C4-C2-C6: 108.8
- C2-C4-O5: 125.6
- C2-C6-C7: 117.2
- C6-C7-O8: 126.2

CC(C)(C=O)CCN:

bond: length (Å)
- C1-C2: 1.534
- C2-C3: 1.521
- C2-C4: 1.515
- C4=O5: 1.208
- C2-C6: 1.537
- C6-C7: 1.522
- C7-N8: 1.463
- C1-H9: 1.090
- C1-H10: 1.090
- C1-H11: 1.091
- C3-H12: 1.089
- C3-H13: 1.089
- C3-H14: 1.091
- C4-H15: 1.106
- C6-H16: 1.093
- C6-H17: 1.094
- C7-H18: 1.090
- C7-H19: 1.095
- N8-H20: 1.010
- N8-H21: 1.012

angle: value (degrees)
- C1-C2-C3: 110.3
- C1-C2-C4: 105.5
- C1-C2-C6: 108.1
- C3-C2-C4: 110.7
- C3-C2-C6: 112.4
- C4-C2-C6: 109.5
- C2-C4-O5: 124.8
- C2-C6-C7: 115.8
- C6-C7-N8: 111.1